A molecule relaxed and distorted, computed positions (nm). Atoms in the order of the SMILES, hydrogens last

CCOC(=S)CS:

Relaxed:
atom x y z
C1 -0.0729 -0.0348 -0.2387
C2 -0.0811 0.0464 -0.1122
O3 -0.0150 -0.0294 -0.0092
C4 -0.0063 0.0238 0.1118
S5 -0.0688 0.1670 0.1593
C6 0.0741 -0.0648 0.2024
S7 0.2511 -0.0277 0.1870
H8 0.0308 -0.0518 -0.2668
H9 -0.1223 0.0190 -0.3194
H10 -0.1219 -0.1311 -0.2261
H11 -0.0312 0.1428 -0.1208
H12 -0.1838 0.0646 -0.0806
H13 0.0425 -0.0518 0.3053
H14 0.0631 -0.1688 0.1725
H15 0.2417 0.0968 0.2353

10.9 kJ/mol higher:
atom x y z
C1 -0.0736 -0.0374 -0.2364
C2 -0.0803 0.0471 -0.1112
O3 -0.0146 -0.0287 -0.0089
C4 -0.0047 0.0263 0.1117
S5 -0.0673 0.1673 0.1594
C6 0.0760 -0.0649 0.2006
S7 0.2533 -0.0242 0.1863
H8 0.0308 -0.0509 -0.2661
H9 -0.1213 0.0215 -0.3144
H10 -0.1233 -0.1319 -0.2262
H11 -0.0307 0.1406 -0.1235
H12 -0.1852 0.0626 -0.0839
H13 0.0432 -0.0534 0.3084
H14 0.0603 -0.1677 0.1700
H15 0.2427 0.0965 0.2355